Reaction thermochemistry, calculated (isolated molecules, 298.15 K, machine-learned potential, ±3 kJ/mol)

reaction	reaction enthalpy (kJ/mol)	Gibbs energy of reaction (kJ/mol)	log10 K
CCC(O)COC(C)=O ⇌ CC=CCOC(C)=O + water (O)	47	-1	0.1
CCC(O)COC(C)=O ⇌ CCC(=O)COC(C)=O + hydrogen ([H][H])	67	30	-5.2
CCC(O)COC(C)=O + chlorine (ClCl) ⇌ CC(=O)OCC(O)C(C)Cl + hydrogen chloride (Cl)	-126	-119	20.8
CCC(O)COC(C)=O + methane (C) ⇌ CC(=O)OCCO + propane (CCC)	29	23	-4.1
CCC(O)CP(=O)(O)O + methane (C) ⇌ propane (CCC) + O=P(O)(O)CCO	32	26	-4.5
CCC(O)CP(=O)(O)O + chlorine (ClCl) ⇌ CCC(O)(Cl)CP(=O)(O)O + hydrogen chloride (Cl)	-155	-147	25.8
CCC(O)CP(=O)(O)O + methane (C) ⇌ CCC(C)O + methylphosphonic acid (CP(=O)(O)O)	16	3	-0.5
CCC(O)CP(=O)(O)O ⇌ CC=CCP(=O)(O)O + water (O)	52	1	-0.2